Proton affinities, calculated (gas phase, 298.15 K, ±0.02 eV)

C=CC1CCC(C=C)C1(Cl)C#N

| ion formed | atom | proton affinity (eV) |
| --- | --- | --- |
| C=CC1CCC(C=C)C1(Cl)C#[NH+] | N | 8.248 |

C=CC1CCC(F)CO1

| ion formed | atom | proton affinity (eV) |
| --- | --- | --- |
| C=CC1CCC(F)C[OH+]1 | O | 8.598 |

C=CC1CCC(N)CO1

| ion formed | atom | proton affinity (eV) |
| --- | --- | --- |
| C=CC1CCC([NH3+])CO1 | N | 9.664 |
| C=CC1CCC(N)C[OH+]1 | O | 8.697 |

C=CC1CCC(N)c2c(C#Cn3c(Cl)cnc3O)cccc21

| ion formed | atom | proton affinity (eV) |
| --- | --- | --- |
| C=CC1CCC([NH3+])c2c(C#Cn3c(Cl)cnc3O)cccc21 | N | 9.932 |

C=CC1CCC1C=NO

| ion formed | atom | proton affinity (eV) |
| --- | --- | --- |
| C=CC1CCC1C=[NH+]O | N | 9.154 |
| C=CC1CCC1C=N[OH2+] | O | 8.312 |

C=CC1CCCC(SC)CC1

| ion formed | atom | proton affinity (eV) |
| --- | --- | --- |
| C=CC1CCCC([SH+]C)CC1 | S | 8.975 |

C=CC1CCCC1NC

| ion formed | atom | proton affinity (eV) |
| --- | --- | --- |
| C=CC1CCCC1[NH2+]C | N | 10.043 |